Conformers (computed, isolated molecules, atoms numbered as in the SMILES, hydrogens last, from a machine-learned potential, ±0.4 kJ/mol)

O=[N+]([O-])c1ccc(CC(O)(O)CCO)cc1:

| conformer | shape | energy above the lowest (kJ/mol) |
| --- | --- | --- |
| 1 | O1-N2-C4-C5 -1°; C6-C7-C8-C9 93°; C7-C8-C9-O10 61°; C8-C9-O10-H21 162°; C8-C9-O11-H22 67°; hydrogen bond O10-H···O14 1.90 Å | 0.00 |
| 2 | O1-N2-C4-C5 180°; C6-C7-C8-C9 -109°; C7-C8-C9-O10 -69°; C8-C9-O10-H21 162°; C8-C9-O11-H22 72°; hydrogen bond O10-H···O14 1.88 Å | 1.65 |
| 3 | O1-N2-C4-C5 0°; C6-C7-C8-C9 104°; C7-C8-C9-O10 62°; C8-C9-O10-H21 79°; C8-C9-O11-H22 161°; hydrogen bond O11-H···O14 1.88 Å | 4.26 |
| 4 | O1-N2-C4-C5 0°; C6-C7-C8-C9 74°; C7-C8-C9-O10 -63°; C8-C9-O10-H21 -80°; C8-C9-O11-H22 -162°; hydrogen bond O11-H···O14 1.90 Å | 6.62 |

O/N=C/[C@H](O)OB(O)c1cncs1:

| conformer | shape | energy above the lowest (kJ/mol) |
| --- | --- | --- |
| 1 | H14-O1-N2-C3 179°; N2-C3-C4-O5 3°; C3-C4-O5-H17 -20°; C3-C4-O6-B7 172°; C4-O6-B7-O8 -11°; hydrogen bond O5-H···N2 2.09 Å; hydrogen bond O8-H···O5 1.99 Å | 0.00 |
| 2 | H14-O1-N2-C3 -180°; N2-C3-C4-O5 -126°; C3-C4-O5-H17 172°; C3-C4-O6-B7 -177°; C4-O6-B7-O8 -3°; hydrogen bond O5-H···O8 2.21 Å | 4.49 |
| 3 | H14-O1-N2-C3 178°; N2-C3-C4-O5 -107°; C3-C4-O5-H17 58°; C3-C4-O6-B7 175°; C4-O6-B7-O8 -13°; hydrogen bond O8-H···O5 1.99 Å | 11.11 |
| 4 | H14-O1-N2-C3 -180°; N2-C3-C4-O5 5°; C3-C4-O5-H17 173°; C3-C4-O6-B7 69°; C4-O6-B7-O8 8°; hydrogen bond O8-H···O5 2.14 Å | 14.77 |
| 5 | H14-O1-N2-C3 -179°; N2-C3-C4-O5 -123°; C3-C4-O5-H17 -68°; C3-C4-O6-B7 -114°; C4-O6-B7-O8 -170° | 22.17 |

C/C=C(/c1ncnc([C@H](O)c2ncncn2)n1)N(C)[C@@H]1CCNC1:

| conformer | shape | energy above the lowest (kJ/mol) |
| --- | --- | --- |
| 1 | C2-C3-C4-N5 -24°; N7-C8-C9-O10 -3°; C8-C9-O10-H31 -6°; C8-C9-C11-N12 -123°; C2-C3-N18-C19 -89°; hydrogen bond O10-H···N7 2.04 Å | 0.00 |
| 2 | C2-C3-C4-N5 -19°; N7-C8-C9-O10 -98°; C8-C9-O10-H31 -106°; C8-C9-C11-N12 -66°; C2-C3-N18-C19 -89°; hydrogen bond O10-H···N16 2.03 Å | 3.93 |
| 3 | C2-C3-C4-N5 -159°; N7-C8-C9-O10 -173°; C8-C9-O10-H31 -14°; C8-C9-C11-N12 -128°; C2-C3-N18-C19 94°; hydrogen bond O10-H···N17 2.03 Å | 8.73 |
| 4 | C2-C3-C4-N5 -175°; N7-C8-C9-O10 -107°; C8-C9-O10-H31 -104°; C8-C9-C11-N12 114°; C2-C3-N18-C19 102°; hydrogen bond O10-H···N12 2.05 Å | 8.89 |
| 5 | C2-C3-C4-N5 -18°; N7-C8-C9-O10 6°; C8-C9-O10-H31 -13°; C8-C9-C11-N12 -130°; C2-C3-N18-C19 -69°; hydrogen bond O10-H···N7 2.02 Å | 14.90 |

C/C=C(\c1ncnc([C@H](O)c2ncncn2)n1)N(C)[C@H]1CCNC1:

| conformer | shape | energy above the lowest (kJ/mol) |
| --- | --- | --- |
| 1 | C2-C3-C4-N5 -35°; N7-C8-C9-O10 0°; C8-C9-O10-H31 -9°; C8-C9-C11-N12 -126°; C2-C3-N18-C19 -89°; hydrogen bond O10-H···N7 2.04 Å | 0.00 |
| 2 | C2-C3-C4-N5 137°; N7-C8-C9-O10 -166°; C8-C9-O10-H31 -26°; C8-C9-C11-N12 -136°; C2-C3-N18-C19 -90°; hydrogen bond O10-H···N17 2.06 Å | 9.30 |
| 3 | C2-C3-C4-N5 145°; N7-C8-C9-O10 -1°; C8-C9-O10-H31 -8°; C8-C9-C11-N12 -126°; C2-C3-N18-C19 -92°; hydrogen bond O10-H···N7 2.03 Å | 10.67 |
| 4 | C2-C3-C4-N5 146°; N7-C8-C9-O10 62°; C8-C9-O10-H31 -99°; C8-C9-C11-N12 -65°; C2-C3-N18-C19 -92°; hydrogen bond O10-H···N16 2.08 Å | 11.99 |
| 5 | C2-C3-C4-N5 -35°; N7-C8-C9-O10 -173°; C8-C9-O10-H31 -17°; C8-C9-C11-N12 -130°; C2-C3-N18-C19 -91°; hydrogen bond O10-H···N17 2.03 Å | 12.98 |

C=CCC(=O)C[C@H](O)C=C:

| conformer | shape | energy above the lowest (kJ/mol) |
| --- | --- | --- |
| 1 | C1-C2-C3-C4 -114°; C2-C3-C4-O5 -92°; C3-C4-C6-C7 -168°; C4-C6-C7-O8 -61°; C6-C7-O8-H19 61°; hydrogen bond O8-H···O5 2.07 Å | 0.00 |
| 2 | C1-C2-C3-C4 -130°; C2-C3-C4-O5 -20°; C3-C4-C6-C7 177°; C4-C6-C7-O8 -60°; C6-C7-O8-H19 65°; hydrogen bond O8-H···O5 2.12 Å | 1.44 |
| 3 | C1-C2-C3-C4 -115°; C2-C3-C4-O5 -89°; C3-C4-C6-C7 -170°; C4-C6-C7-O8 -61°; C6-C7-O8-H19 63°; hydrogen bond O8-H···O5 2.07 Å | 2.11 |
| 4 | C1-C2-C3-C4 16°; C2-C3-C4-O5 -97°; C3-C4-C6-C7 -167°; C4-C6-C7-O8 -62°; C6-C7-O8-H19 60°; hydrogen bond O8-H···O5 2.05 Å | 3.69 |
| 5 | C1-C2-C3-C4 -19°; C2-C3-C4-O5 99°; C3-C4-C6-C7 159°; C4-C6-C7-O8 59°; C6-C7-O8-H19 -54°; hydrogen bond O8-H···O5 1.98 Å | 3.92 |

N#CC/C=C\C(=O)COc1ccccc1:

| conformer | shape | energy above the lowest (kJ/mol) |
| --- | --- | --- |
| 1 | C2-C3-C4-C5 -174°; C4-C5-C6-O7 -6°; C5-C6-C8-O9 -24°; C6-C8-O9-C10 -69°; C8-O9-C10-C11 -2° | 0.00 |
| 2 | C2-C3-C4-C5 180°; C4-C5-C6-O7 -1°; C5-C6-C8-O9 -24°; C6-C8-O9-C10 -70°; C8-O9-C10-C11 -1° | 0.04 |
| 3 | C2-C3-C4-C5 -167°; C4-C5-C6-O7 -10°; C5-C6-C8-O9 -25°; C6-C8-O9-C10 -69°; C8-O9-C10-C11 -3° | 0.07 |
| 4 | C2-C3-C4-C5 -64°; C4-C5-C6-O7 -22°; C5-C6-C8-O9 -21°; C6-C8-O9-C10 -69°; C8-O9-C10-C11 3° | 1.35 |
| 5 | C2-C3-C4-C5 176°; C4-C5-C6-O7 3°; C5-C6-C8-O9 1°; C6-C8-O9-C10 -180°; C8-O9-C10-C11 1° | 3.06 |